# Reaction enthalpies from bond strengths (calculated, isolated molecules, 298.15 K, bond dissociation enthalpies in kJ/mol, ±2 kJ/mol)

O=CC(=O)C=CCO + F (hydrogen fluoride) → O=CF + O=CC=CCO: ΔH -10 kJ/mol
  broken: C-C in O=CC(=O)C=CCO 302, F-H in F (hydrogen fluoride) 570
  formed: C-F in O=CF 504, C-H in O=CC=CCO 378